Bond strengths, computed (isolated molecules, 298.15 K, some bonds left out, from a machine-learned potential, ±0.5 kcal/mol)

C#Cc1cscc1C#C

bond	radicals formed	bond dissociation enthalpy (kcal/mol)
C-C	[C]#C + C#Cc1[c]csc1	142.9
C-H	[C]#Cc1cscc1C#C + [H]	130.3
C-H	C#Cc1[c]scc1C#C + [H]	119.0

COC1C(=O)NC(=O)C1CCO

bond	radicals formed	bond dissociation enthalpy (kcal/mol)
N-H	COC1C(=O)[N]C(=O)C1CCO + [H]	114.7
O-H	COC1C(=O)NC(=O)C1CC[O] + [H]	106.9
C-H	COC1C(=O)NC(=O)C1[CH]CO + [H]	100.9
C-H	[CH2]OC1C(=O)NC(=O)C1CCO + [H]	99.4
C-O	[CH2]CC1C(=O)NC(=O)C1OC + [OH]	96.4
C-H	COC1C(=O)NC(=O)C1C[CH]O + [H]	95.0
C-H	COC1[C](CCO)C(=O)NC1=O + [H]	93.0
C-C	[CH2]C1C(=O)NC(=O)C1OC + [CH2]O	90.6
C-C	COC1[CH]C(=O)NC1=O + [CH2]CO	89.5
C-O	[CH3] + [O]C1C(=O)NC(=O)C1CCO	86.7
C-H	CO[C]1C(=O)NC(=O)C1CCO + [H]	86.2
C-O	C[O] + O=C1[CH]C(CCO)C(=O)N1	80.0

C#CC1COC(ON=O)C1

bond	radicals formed	bond dissociation enthalpy (kcal/mol)
C-H	[C]#CC1COC(ON=O)C1 + [H]	133.7
C-C	[C]#C + O=NOC1C[CH]CO1	122.6
C-H	C#CC1[CH]C(ON=O)OC1 + [H]	100.5
C-H	C#CC1[CH]OC(ON=O)C1 + [H]	96.5
C-H	C#C[C]1COC(ON=O)C1 + [H]	86.8
C-O	C#CC1C[CH]OC1 + [O]N=O	62.1
N-O	C#CC1COC([O])C1 + [N]=O	40.4

NCC(N)C(=O)NCC(=O)O

bond	radicals formed	bond dissociation enthalpy (kcal/mol)
N-H	NCC(N)C(=O)[N]CC(=O)O + [H]	112.0
O-H	NCC(N)C(=O)NCC([O])=O + [H]	110.5
C-O	NCC(N)C(=O)NC[C]=O + [OH]	109.7
N-H	[NH]C(CN)C(=O)NCC(=O)O + [H]	102.4
N-H	[NH]CC(N)C(=O)NCC(=O)O + [H]	101.3
C-N	NCC(N)[C]=O + [NH]CC(=O)O	99.9
C-N	[NH]C(=O)C(N)CN + [CH2]C(=O)O	95.9
C-H	N[CH]C(N)C(=O)NCC(=O)O + [H]	94.7
C-N	[NH2] + [CH2]C(N)C(=O)NCC(=O)O	89.5
C-N	NC[CH]C(=O)NCC(=O)O + [NH2]	85.6
C-H	NC[C](N)C(=O)NCC(=O)O + [H]	85.5
C-C	[CH2]NC(=O)C(N)CN + O=[C]O	85.4
C-C	N[CH]CN + O=[C]NCC(=O)O	84.6
C-H	NCC(N)C(=O)N[CH]C(=O)O + [H]	83.9
C-C	[CH2]N + N[CH]C(=O)NCC(=O)O	73.4